## Bonds broken and formed (computed, isolated molecules, 298.15 K, bond dissociation enthalpies in kJ/mol, from a machine-learned potential, ±2 kJ/mol)

CC(=O)NCC(=O)CS + F -> CC(=O)NF + CC(=O)CS: ΔH 246.2 kJ/mol
  broken: N-C in CC(=O)NCC(=O)CS 379.3, F-H in F 570.3
  formed: N-F in CC(=O)NF 300.9, C-H in CC(=O)CS 402.5